Conformers (computed, gas phase, atoms numbered as in the SMILES, hydrogens last, from a machine-learned potential, ±0.1 kcal/mol)

CP(C)[C@@]1(C=O)SCC[C@@H]2O[C@H]3SSC[C@@H]3C[C@H](CN)[C@H]21

conformer: shape | ΔE (kcal/mol)
- 1: C1-P2-C4-C5 -68°; P2-C4-C5-O6 -121°; C17-C18-C19-N20 179°; C18-C19-N20-H43 -55° | 0.00
- 2: C1-P2-C4-C5 -157°; P2-C4-C5-O6 -8°; C17-C18-C19-N20 164°; C18-C19-N20-H43 168°; P2 on C4 axial; C5 on C4 equatorial; O11 on C10 equatorial; C18 on C21 equatorial | 1.07
- 3: C1-P2-C4-C5 -169°; P2-C4-C5-O6 18°; C17-C18-C19-N20 65°; C18-C19-N20-H43 76° | 2.52
- 4: C1-P2-C4-C5 -73°; P2-C4-C5-O6 36°; C17-C18-C19-N20 59°; C18-C19-N20-H43 74°; P2 on C4 axial; C5 on C4 equatorial; O11 on C10 equatorial; C18 on C21 equatorial | 2.94
- 5: C1-P2-C4-C5 -144°; P2-C4-C5-O6 -108°; C17-C18-C19-N20 177°; C18-C19-N20-H43 -177°; P2 on C4 axial; C5 on C4 equatorial; O11 on C10 equatorial; C18 on C21 equatorial | 3.01

CP(C)[C@@]1(CB(O)O)CC[C@@H]2N[C@@H]21

- 1: C1-P2-C4-C5 -62°; P2-C4-C5-B6 -59°; C4-C5-B6-O7 115°; C5-B6-O7-H22 180°; C5-B6-O8-H23 1° | 0.00
- 2: C1-P2-C4-C5 -64°; P2-C4-C5-B6 -165°; C4-C5-B6-O7 -84°; C5-B6-O7-H22 180°; C5-B6-O8-H23 -4° | 0.31
- 3: C1-P2-C4-C5 -165°; P2-C4-C5-B6 -160°; C4-C5-B6-O7 94°; C5-B6-O7-H22 178°; C5-B6-O8-H23 6° | 0.82
- 4: C1-P2-C4-C5 -170°; P2-C4-C5-B6 -70°; C4-C5-B6-O7 119°; C5-B6-O7-H22 -5°; C5-B6-O8-H23 4° | 2.94
- 5: C1-P2-C4-C5 167°; P2-C4-C5-B6 51°; C4-C5-B6-O7 65°; C5-B6-O7-H22 -178°; C5-B6-O8-H23 179° | 3.60

CP(C)[C@@]1(C[C@@](O)(C#N)c2nccnc2O)CCNC[C@@H]1Cl

- 1: C1-P2-C4-C5 169°; P2-C4-C5-C6 73°; C4-C5-C6-O7 69°; C5-C6-O7-H31 -130°; C5-C6-C10-N11 119°; P2 on C4 equatorial; C5 on C4 axial; Cl22 on C21 equatorial; hydrogen bond O7-H···N11 1.92 Å | 0.00
- 2: C1-P2-C4-C5 21°; P2-C4-C5-C6 76°; C4-C5-C6-O7 -64°; C5-C6-O7-H31 -120°; C5-C6-C10-N11 117°; P2 on C4 equatorial; C5 on C4 axial; Cl22 on C21 equatorial; hydrogen bond O7-H···N11 1.90 Å | 0.43
- 3: C1-P2-C4-C5 91°; P2-C4-C5-C6 -78°; C4-C5-C6-O7 42°; C5-C6-O7-H31 -131°; C5-C6-C10-N11 121°; P2 on C4 axial; C5 on C4 equatorial; Cl22 on C21 axial; hydrogen bond O7-H···N11 1.89 Å | 1.09
- 4: C1-P2-C4-C5 144°; P2-C4-C5-C6 65°; C4-C5-C6-O7 -50°; C5-C6-O7-H31 -180°; C5-C6-C10-N11 -12°; P2 on C4 equatorial; C5 on C4 axial; Cl22 on C21 equatorial | 2.87

CP(C)[C@@]1(CCCO)O[C@](NOC#N)(C(N)=O)SC[C@]1(O)F

- 1: C1-P2-C4-C5 50°; P2-C4-C5-C6 109°; C4-C5-C6-C7 97°; C5-C6-C7-O8 -65°; C6-C7-O8-H35 65°; P2 on C4 axial; C5 on C4 equatorial; N11 on C10 axial; C15 on C10 equatorial; O21 on C20 equatorial; F22 on C20 axial; hydrogen bond N16-H···O8 1.86 Å | 0.00
- 2: C1-P2-C4-C5 28°; P2-C4-C5-C6 66°; C4-C5-C6-C7 150°; C5-C6-C7-O8 -177°; C6-C7-O8-H35 66°; hydrogen bond N11-H···O21 2.14 Å | 1.01
- 3: C1-P2-C4-C5 34°; P2-C4-C5-C6 154°; C4-C5-C6-C7 -177°; C5-C6-C7-O8 -63°; C6-C7-O8-H35 -178°; hydrogen bond N11-H···O21 2.00 Å | 2.05
- 4: C1-P2-C4-C5 -84°; P2-C4-C5-C6 82°; C4-C5-C6-C7 -171°; C5-C6-C7-O8 64°; C6-C7-O8-H35 -179°; hydrogen bond N11-H···O21 1.99 Å | 2.37
- 5: C1-P2-C4-C5 -148°; P2-C4-C5-C6 -51°; C4-C5-C6-C7 165°; C5-C6-C7-O8 -64°; C6-C7-O8-H35 -179° | 4.17

CP(C)[C@@]1(CCCc2ccc3ncncc3c2)CCCSC1

- 1: C1-P2-C4-C5 178°; P2-C4-C5-C6 -70°; C4-C5-C6-C7 175°; C5-C6-C7-C8 177°; C6-C7-C8-C9 -72°; P2 on C4 equatorial; C5 on C4 axial | 0.00
- 2: C1-P2-C4-C5 167°; P2-C4-C5-C6 64°; C4-C5-C6-C7 166°; C5-C6-C7-C8 -67°; C6-C7-C8-C9 97°; P2 on C4 equatorial; C5 on C4 axial | 0.24
- 3: C1-P2-C4-C5 -166°; P2-C4-C5-C6 -39°; C4-C5-C6-C7 -62°; C5-C6-C7-C8 -167°; C6-C7-C8-C9 83°; P2 on C4 equatorial; C5 on C4 axial | 1.79
- 4: C1-P2-C4-C5 -159°; P2-C4-C5-C6 -38°; C4-C5-C6-C7 -109°; C5-C6-C7-C8 75°; C6-C7-C8-C9 64°; P2 on C4 equatorial; C5 on C4 axial | 1.90
- 5: C1-P2-C4-C5 176°; P2-C4-C5-C6 65°; C4-C5-C6-C7 -152°; C5-C6-C7-C8 65°; C6-C7-C8-C9 66° | 2.47

CP(C)[C@@]1(CCO)CCC[C@H](S)N1

- 1: C1-P2-C4-C5 -63°; P2-C4-C5-C6 172°; C4-C5-C6-O7 59°; C5-C6-O7-H24 -30°; C10-C11-S12-H32 -61°; P2 on C4 axial; C5 on C4 equatorial; S12 on C11 equatorial; hydrogen bond O7-H···N13 1.95 Å | 0.00
- 2: C1-P2-C4-C5 -51°; P2-C4-C5-C6 -166°; C4-C5-C6-O7 71°; C5-C6-O7-H24 -55°; C10-C11-S12-H32 -59°; P2 on C4 axial; C5 on C4 equatorial; S12 on C11 equatorial; hydrogen bond O7-H···N13 2.00 Å | 3.15
- 3: C1-P2-C4-C5 169°; P2-C4-C5-C6 46°; C4-C5-C6-O7 167°; C5-C6-O7-H24 59°; C10-C11-S12-H32 173°; P2 on C4 equatorial; C5 on C4 axial; S12 on C11 axial | 6.29
- 4: C1-P2-C4-C5 -174°; P2-C4-C5-C6 -55°; C4-C5-C6-O7 77°; C5-C6-O7-H24 -70°; C10-C11-S12-H32 -180° | 7.45
- 5: C1-P2-C4-C5 -71°; P2-C4-C5-C6 85°; C4-C5-C6-O7 79°; C5-C6-O7-H24 62°; C10-C11-S12-H32 72°; P2 on C4 equatorial; C5 on C4 axial; S12 on C11 axial | 7.61